## Conformers, computed (isolated molecules, atoms numbered as in the SMILES, hydrogens last, from a machine-learned potential, ±0.1 kcal/mol)

### CO[C@]12CCO[C@H](Cl)[C@@H]1C[C@H](C(=O)O)C2

conformer: shape | ΔE (kcal/mol)
1: C1-O2-C3-C4 -62°; C10-C11-C12-O13 -130°; C11-C12-O14-H28 179°; O2 on C3 axial; C15 on C3 equatorial; Cl8 on C7 axial; C10 on C9 equatorial | 0.00
2: C1-O2-C3-C4 -59°; C10-C11-C12-O13 24°; C11-C12-O14-H28 -176°; O2 on C3 axial; C15 on C3 equatorial; Cl8 on C7 axial; C10 on C9 equatorial | 1.37

### NCn1nnc2cc(NC(=O)c3nncs3)ncc21

1: H20-N1-C2-N3 61°; N1-C2-N3-N4 -88°; C7-C8-N9-C10 1°; C8-N9-C10-O11 0°; N9-C10-C12-N13 0° | 0.00
2: H20-N1-C2-N3 76°; N1-C2-N3-N4 -124°; C7-C8-N9-C10 -2°; C8-N9-C10-O11 0°; N9-C10-C12-N13 -1° | 1.05
3: H20-N1-C2-N3 -62°; N1-C2-N3-N4 -92°; C7-C8-N9-C10 -135°; C8-N9-C10-O11 1°; N9-C10-C12-N13 -2° | 6.39